**Conformers, computed (isolated molecules, atoms numbered as in the SMILES, hydrogens last, ±0.4 kJ/mol)**

OC[C@@H]1O[C@@H]1CO

| conformer | shape | energy above the lowest (kJ/mol) |
| --- | --- | --- |
| 1 | H8-O1-C2-C3 -76°; O1-C2-C3-O4 113°; O4-C5-C6-O7 -37°; C5-C6-O7-H15 46°; hydrogen bond O1-H···O7 1.97 Å | 0.0 |
| 2 | H8-O1-C2-C3 170°; O1-C2-C3-O4 138°; O4-C5-C6-O7 -153°; C5-C6-O7-H15 62°; hydrogen bond O7-H···O1 2.09 Å | 0.7 |
| 3 | H8-O1-C2-C3 -64°; O1-C2-C3-O4 149°; O4-C5-C6-O7 -139°; C5-C6-O7-H15 -71°; hydrogen bond O1-H···O7 2.08 Å | 2.4 |
| 4 | H8-O1-C2-C3 59°; O1-C2-C3-O4 -75°; O4-C5-C6-O7 75°; C5-C6-O7-H15 -59° | 2.8 |
| 5 | H8-O1-C2-C3 -41°; O1-C2-C3-O4 28°; O4-C5-C6-O7 77°; C5-C6-O7-H15 -65°; hydrogen bond O1-H···O4 2.25 Å | 3.8 |

COC/C(=N\Cc1ccc(Cl)cc1)OC

| conformer | shape | energy above the lowest (kJ/mol) |
| --- | --- | --- |
| 1 | C1-O2-C3-C4 -64°; O2-C3-C4-N5 -53°; C4-N5-C6-C7 105°; N5-C6-C7-C8 51°; C3-C4-O14-C15 178° | 0.0 |
| 2 | C1-O2-C3-C4 65°; O2-C3-C4-N5 50°; C4-N5-C6-C7 -102°; N5-C6-C7-C8 135°; C3-C4-O14-C15 -178° | 0.1 |
| 3 | C1-O2-C3-C4 65°; O2-C3-C4-N5 53°; C4-N5-C6-C7 148°; N5-C6-C7-C8 -13°; C3-C4-O14-C15 -179° | 5.2 |
| 4 | C1-O2-C3-C4 65°; O2-C3-C4-N5 58°; C4-N5-C6-C7 76°; N5-C6-C7-C8 49°; C3-C4-O14-C15 -178° | 6.2 |
| 5 | C1-O2-C3-C4 179°; O2-C3-C4-N5 67°; C4-N5-C6-C7 -119°; N5-C6-C7-C8 83°; C3-C4-O14-C15 179° | 7.2 |

C=C(C)COC(=N)Cc1ccc(C)cc1

| conformer | shape | energy above the lowest (kJ/mol) |
| --- | --- | --- |
| 1 | C1-C2-C4-O5 -122°; C2-C4-O5-C6 -179°; C4-O5-C6-N7 1°; O5-C6-C8-C9 176°; C6-C8-C9-C10 93° | 0.0 |
| 2 | C1-C2-C4-O5 -1°; C2-C4-O5-C6 -180°; C4-O5-C6-N7 0°; O5-C6-C8-C9 -180°; C6-C8-C9-C10 89° | 0.4 |
| 3 | C1-C2-C4-O5 124°; C2-C4-O5-C6 168°; C4-O5-C6-N7 4°; O5-C6-C8-C9 60°; C6-C8-C9-C10 84° | 3.9 |
| 4 | C1-C2-C4-O5 125°; C2-C4-O5-C6 173°; C4-O5-C6-N7 5°; O5-C6-C8-C9 67°; C6-C8-C9-C10 87° | 4.0 |
| 5 | C1-C2-C4-O5 5°; C2-C4-O5-C6 -174°; C4-O5-C6-N7 -2°; O5-C6-C8-C9 -61°; C6-C8-C9-C10 104° | 6.3 |

CC(C)(C)C(=O)CCC=O

| conformer | shape | energy above the lowest (kJ/mol) |
| --- | --- | --- |
| 1 | C1-C2-C5-O6 103°; C2-C5-C7-C8 160°; C5-C7-C8-C9 -68°; C7-C8-C9-O10 -7° | 0.0 |
| 2 | C1-C2-C5-O6 -23°; C2-C5-C7-C8 178°; C5-C7-C8-C9 72°; C7-C8-C9-O10 15° | 3.3 |
| 3 | C1-C2-C5-O6 -139°; C2-C5-C7-C8 168°; C5-C7-C8-C9 180°; C7-C8-C9-O10 1° | 5.3 |

NC(=O)O/N=C/[C@@H](O)n1cnnn1

| conformer | shape | energy above the lowest (kJ/mol) |
| --- | --- | --- |
| 1 | H14-N1-C2-O3 -168°; N1-C2-O4-N5 177°; C2-O4-N5-C6 179°; N5-C6-C7-O8 0°; C6-C7-O8-H18 6°; hydrogen bond O8-H···N5 2.01 Å | 0.0 |
| 2 | H14-N1-C2-O3 -7°; N1-C2-O4-N5 0°; C2-O4-N5-C6 -177°; N5-C6-C7-O8 -128°; C6-C7-O8-H18 68° | 4.6 |
| 3 | H14-N1-C2-O3 174°; N1-C2-O4-N5 1°; C2-O4-N5-C6 179°; N5-C6-C7-O8 116°; C6-C7-O8-H18 64° | 5.3 |
| 4 | H14-N1-C2-O3 -172°; N1-C2-O4-N5 0°; C2-O4-N5-C6 -177°; N5-C6-C7-O8 5°; C6-C7-O8-H18 36° | 5.6 |
| 5 | H14-N1-C2-O3 -13°; N1-C2-O4-N5 180°; C2-O4-N5-C6 -177°; N5-C6-C7-O8 121°; C6-C7-O8-H18 66° | 7.7 |

CC(=O)NC(=O)c1ccccc1Br

| conformer | shape | energy above the lowest (kJ/mol) |
| --- | --- | --- |
| 1 | C1-C2-N4-C5 1°; C2-N4-C5-O6 -7°; N4-C5-C7-C8 134° | 0.0 |
| 2 | C1-C2-N4-C5 175°; C2-N4-C5-O6 167°; N4-C5-C7-C8 121° | 10.1 |
| 3 | C1-C2-N4-C5 -177°; C2-N4-C5-O6 -10°; N4-C5-C7-C8 135° | 21.9 |